Conformers of COC(=O)c1cc(-c2ccc(Cl)cc2)n[nH]1, calculated (gas phase, atoms numbered as in the SMILES, hydrogens last, ±0.4 kJ/mol):

conformer: shape, ΔE (kJ/mol)
1: C1-O2-C3-O4 0°; O2-C3-C5-C6 0°; C6-C7-C8-C9 -180°, 0.0
2: C1-O2-C3-O4 0°; O2-C3-C5-C6 0°; C6-C7-C8-C9 164°, 0.2
3: C1-O2-C3-O4 0°; O2-C3-C5-C6 -180°; C6-C7-C8-C9 0°, 3.6